**Geometry (computed, gas phase, Å, at the energy minimum)**

22
C6H14OSi
H -0.9359 -0.3608 2.4604
H -0.9400 -0.6445 -2.4037
Si -0.8938 -0.0199 0.0004
H -2.0605 -1.6345 -1.4714
O 3.4826 1.7135 -0.1116
H 0.8604 1.5149 0.7845
C -2.2102 1.3019 -0.0766
H -2.1316 1.8809 -0.9979
H 0.8647 1.4161 -0.9505
H -2.0610 -1.4501 1.6529
H 1.9527 -0.8738 -0.8112
H -2.1185 1.9957 0.7603
C 1.9698 -0.1516 0.0127
C -1.0702 -0.9981 1.5848
H -0.3378 -1.8047 1.6432
C 0.7893 0.8067 -0.0457
C -1.0705 -1.1757 -1.4594
H -0.3367 -1.9825 -1.4253
C 3.3153 0.5213 -0.0345
H 4.1850 -0.1608 0.0064
H -3.2099 0.8669 -0.0406
H 1.9569 -0.7608 0.9232
SMILES: C[Si](C)(C)CCC=O